## Effects of one substituent (computed, isolated molecules, 298.15 K, from a machine-learned potential, ±0.02 eV)

### Bond dissociation enthalpy

substituent: molecule, product, bond dissociation enthalpy (eV)
cyclopropyl: OCc1ccc2ccc(C3CC3)cc2n1, OCc1ccc2[c]cc(C3CC3)cc2n1 + [H], 4.886
dimethylamino: CN(C)c1ccc2ccc(CO)nc2c1, CN(C)c1c[c]c2ccc(CO)nc2c1 + [H], 4.886
tert-butyl: CC(C)(C)c1ccc2ccc(CO)nc2c1, CC(C)(C)c1c[c]c2ccc(CO)nc2c1 + [H], 4.887
ethyl: CCc1ccc2ccc(CO)nc2c1, CCc1c[c]c2ccc(CO)nc2c1 + [H], 4.894
methyl: Cc1ccc2ccc(CO)nc2c1, Cc1c[c]c2ccc(CO)nc2c1 + [H], 4.894
vinyl: C=Cc1ccc2ccc(CO)nc2c1, C=Cc1c[c]c2ccc(CO)nc2c1 + [H], 4.896
phenyl: OCc1ccc2ccc(-c3ccccc3)cc2n1, OCc1ccc2[c]cc(-c3ccccc3)cc2n1 + [H], 4.898
acetyl: CC(=O)c1ccc2ccc(CO)nc2c1, CC(=O)c1c[c]c2ccc(CO)nc2c1 + [H], 4.898
H: OCc1ccc2ccccc2n1, OCc1ccc2[c]cccc2n1 + [H], 4.901
mercapto: OCc1ccc2ccc(S)cc2n1, OCc1ccc2[c]cc(S)cc2n1 + [H], 4.904
formyl: O=Cc1ccc2ccc(CO)nc2c1, O=Cc1c[c]c2ccc(CO)nc2c1 + [H], 4.904
methoxy: COc1ccc2ccc(CO)nc2c1, COc1c[c]c2ccc(CO)nc2c1 + [H], 4.904
methoxycarbonyl: COC(=O)c1ccc2ccc(CO)nc2c1, COC(=O)c1c[c]c2ccc(CO)nc2c1 + [H], 4.912
chloro: OCc1ccc2ccc(Cl)cc2n1, OCc1ccc2[c]cc(Cl)cc2n1 + [H], 4.912
carboxy: O=C(O)c1ccc2ccc(CO)nc2c1, O=C(O)c1c[c]c2ccc(CO)nc2c1 + [H], 4.914
acetoxy: CC(=O)Oc1ccc2ccc(CO)nc2c1, CC(=O)Oc1c[c]c2ccc(CO)nc2c1 + [H], 4.915
fluoro: OCc1ccc2ccc(F)cc2n1, OCc1ccc2[c]cc(F)cc2n1 + [H], 4.920
trifluoromethyl: OCc1ccc2ccc(C(F)(F)F)cc2n1, OCc1ccc2[c]cc(C(F)(F)F)cc2n1 + [H], 4.925
cyano: N#Cc1ccc2ccc(CO)nc2c1, N#Cc1c[c]c2ccc(CO)nc2c1 + [H], 4.927
nitro: O=[N+]([O-])c1ccc2ccc(CO)nc2c1, O=[N+]([O-])c1c[c]c2ccc(CO)nc2c1 + [H], 4.931

tert-butyl: CC(C)(C)CC(N)CBr, CC(C)(C)C[C](N)CBr + [H], 3.541
benzyl: NC(CBr)CCc1ccccc1, N[C](CBr)CCc1ccccc1 + [H], 3.625
cyclopropyl: NC(CBr)CC1CC1, N[C](CBr)CC1CC1 + [H], 3.632
H: CC(N)CBr, C[C](N)CBr + [H], 3.646
ethyl: CCCC(N)CBr, CCC[C](N)CBr + [H], 3.648
carbamoyl: NC(=O)CC(N)CBr, N[C](CBr)CC(N)=O + [H], 3.650
methoxycarbonyl: COC(=O)CC(N)CBr, COC(=O)C[C](N)CBr + [H], 3.651
methylsulfonyl: CS(=O)(=O)CC(N)CBr, CS(=O)(=O)C[C](N)CBr + [H], 3.669
methoxy: COCC(N)CBr, COC[C](N)CBr + [H], 3.677
mercapto: NC(CS)CBr, N[C](CS)CBr + [H], 3.681
vinyl: C=CCC(N)CBr, C=CC[C](N)CBr + [H], 3.687
carboxy: NC(CBr)CC(=O)O, N[C](CBr)CC(=O)O + [H], 3.689
ethynyl: C#CCC(N)CBr, C#CC[C](N)CBr + [H], 3.694
nitro: NC(CBr)C[N+](=O)[O-], N[C](CBr)C[N+](=O)[O-] + [H], 3.701
bromo: NC(CBr)CBr, N[C](CBr)CBr + [H], 3.705
trifluoromethyl: NC(CBr)CC(F)(F)F, N[C](CBr)CC(F)(F)F + [H], 3.707
chloro: NC(CCl)CBr, N[C](CCl)CBr + [H], 3.724
cyano: N#CCC(N)CBr, N#CC[C](N)CBr + [H], 3.763
acetyl: CC(=O)CC(N)CBr, CC(=O)C[C](N)CBr + [H], 3.782
formyl: NC(CBr)CC=O, N[C](CBr)CC=O + [H], 3.783

### Deprotonation enthalpy

substituent: molecule, product, deprotonation enthalpy (eV)
methylsulfonyl: CS(=O)(=O)c1cccc(NC(=O)CC(N)=O)c1, CS(=O)(=O)c1cccc([N-]C(=O)CC(N)=O)c1, 14.298
cyano: N#Cc1cccc(NC(=O)CC(N)=O)c1, N#Cc1cccc([N-]C(=O)CC(N)=O)c1, 14.303
formyl: NC(=O)CC(=O)Nc1cccc(C=O)c1, NC(=O)CC(=O)[N-]c1cccc(C=O)c1, 14.401
trifluoromethyl: NC(=O)CC(=O)Nc1cccc(C(F)(F)F)c1, NC(=O)CC(=O)[N-]c1cccc(C(F)(F)F)c1, 14.405
acetyl: CC(=O)c1cccc(NC(=O)CC(N)=O)c1, CC(=O)c1cccc([N-]C(=O)CC(N)=O)c1, 14.448
carbamoyl: NC(=O)CC(=O)Nc1cccc(C(N)=O)c1, NC(=O)CC(=O)[N-]c1cccc(C(N)=O)c1, 14.491
fluoro: NC(=O)CC(=O)Nc1cccc(F)c1, NC(=O)CC(=O)[N-]c1cccc(F)c1, 14.531
methoxycarbonyl: COC(=O)c1cccc(NC(=O)CC(N)=O)c1, COC(=O)c1cccc([N-]C(=O)CC(N)=O)c1, 14.533
hydroxymethyl: NC(=O)CC(=O)Nc1cccc(CO)c1, NC(=O)CC(=O)[N-]c1cccc(CO)c1, 14.555
ethynyl: C#Cc1cccc(NC(=O)CC(N)=O)c1, C#Cc1cccc([N-]C(=O)CC(N)=O)c1, 14.556
mercapto: NC(=O)CC(=O)Nc1cccc(S)c1, NC(=O)CC(=O)[N-]c1cccc(S)c1, 14.570
methylthio: CSc1cccc(NC(=O)CC(N)=O)c1, CSc1cccc([N-]C(=O)CC(N)=O)c1, 14.578
hydroxy: NC(=O)CC(=O)Nc1cccc(O)c1, NC(=O)CC(=O)[N-]c1cccc(O)c1, 14.610
vinyl: C=Cc1cccc(NC(=O)CC(N)=O)c1, C=Cc1cccc([N-]C(=O)CC(N)=O)c1, 14.629
methoxy: COc1cccc(NC(=O)CC(N)=O)c1, COc1cccc([N-]C(=O)CC(N)=O)c1, 14.650
isopropyl: CC(C)c1cccc(NC(=O)CC(N)=O)c1, CC(C)c1cccc([N-]C(=O)CC(N)=O)c1, 14.684
ethyl: CCc1cccc(NC(=O)CC(N)=O)c1, CCc1cccc([N-]C(=O)CC(N)=O)c1, 14.694
methyl: Cc1cccc(NC(=O)CC(N)=O)c1, Cc1cccc([N-]C(=O)CC(N)=O)c1, 14.705
cyclopropyl: NC(=O)CC(=O)Nc1cccc(C2CC2)c1, NC(=O)CC(=O)[N-]c1cccc(C2CC2)c1, 14.716
amino: NC(=O)CC(=O)Nc1cccc(N)c1, NC(=O)CC(=O)[N-]c1cccc(N)c1, 14.730